## Computed vibrations (isolated molecules, harmonic)

### C=C[C@@H](CC=O)CC(C)=O, C8H12O2

Frequencies (harmonic, cm-1): 39, 52, 77, 103, 120, 144, 187, 201, 281, 311, 336, 373, 468, 496, 601, 664, 712, 766, 805, 851, 895, 923, 942, 964, 999, 1014, 1036, 1081, 1132, 1168, 1206, 1222, 1262, 1294, 1321, 1349, 1383, 1395, 1411, 1426, 1452, 1460, 1466, 1475, 1486, 1690, 1766, 1777, 2920, 3028, 3032, 3045, 3054, 3070, 3091, 3115, 3140, 3164, 3166, 3234
Zero-point energy: 115.3 kcal/mol
Entropy at 298.15 K (vibrations below 60 cm^-1 counted as 60): 447.2 J/(mol K)
Rotational constants (GHz): 1.626, 0.919, 0.742

### COC(=O)NCCO, C4H9NO3

Frequencies (harmonic, cm-1): 47, 79, 129, 168, 169, 202, 329, 357, 429, 461, 547, 616, 708, 796, 829, 930, 999, 1050, 1101, 1133, 1188, 1190, 1230, 1259, 1284, 1326, 1385, 1407, 1476, 1481, 1487, 1498, 1510, 1512, 1573, 1770, 3002, 3048, 3068, 3087, 3113, 3152, 3180, 3666, 3698
Zero-point energy: 89.6 kcal/mol
Entropy at 298.15 K (vibrations below 60 cm^-1 counted as 60): 391.3 J/(mol K)
Rotational constants (GHz): 4.661, 1.178, 0.990

### C=C[C@@H](S/C=C/CC(=O)O)C(F)F, C8H10F2O2S

Frequencies (harmonic, cm-1): 19, 30, 35, 68, 82, 86, 114, 138, 189, 219, 267, 302, 324, 365, 397, 426, 510, 524, 535, 578, 633, 641, 661, 786, 817, 843, 915, 956, 958, 979, 988, 1020, 1060, 1094, 1105, 1112, 1149, 1156, 1209, 1240, 1272, 1277, 1310, 1322, 1335, 1378, 1415, 1419, 1454, 1457, 1676, 1690, 1822, 3034, 3057, 3106, 3112, 3157, 3175, 3180, 3183, 3251, 3772
Zero-point energy: 107.8 kcal/mol
Entropy at 298.15 K (vibrations below 60 cm^-1 counted as 60): 513.0 J/(mol K)
Rotational constants (GHz): 1.223, 0.269, 0.241

### CS[C@@H](O)/C=C\CCO, C6H12O2S

Frequencies (harmonic, cm-1): 67, 80, 116, 128, 150, 164, 204, 262, 294, 329, 400, 407, 441, 478, 540, 600, 694, 735, 796, 870, 897, 978, 989, 994, 1016, 1016, 1074, 1115, 1119, 1192, 1242, 1270, 1274, 1304, 1345, 1357, 1382, 1388, 1439, 1449, 1476, 1487, 1494, 1525, 1713, 3013, 3032, 3036, 3053, 3073, 3092, 3151, 3152, 3154, 3185, 3725, 3824
Zero-point energy: 111.2 kcal/mol
Entropy at 298.15 K (vibrations below 60 cm^-1 counted as 60): 431.5 J/(mol K)
Rotational constants (GHz): 1.917, 0.980, 0.770

### O=C(/C=C/C(O)O)CO, C5H8O4

Frequencies (harmonic, cm-1): 39, 85, 106, 125, 175, 248, 298, 330, 372, 394, 425, 486, 546, 550, 641, 744, 848, 924, 940, 1013, 1023, 1069, 1093, 1147, 1168, 1224, 1255, 1282, 1305, 1313, 1351, 1421, 1458, 1471, 1492, 1701, 1755, 3004, 3033, 3053, 3185, 3197, 3717, 3806, 3842
Zero-point energy: 83.8 kcal/mol
Entropy at 298.15 K (vibrations below 60 cm^-1 counted as 60): 410.1 J/(mol K)
Rotational constants (GHz): 4.631, 0.641, 0.585

### O=C(/C=C\C(O)O)CO, C5H8O4

Frequencies (harmonic, cm-1): 44, 105, 120, 142, 218, 281, 312, 331, 374, 407, 449, 508, 559, 586, 622, 742, 774, 891, 1000, 1018, 1030, 1067, 1098, 1113, 1173, 1209, 1259, 1290, 1309, 1317, 1405, 1416, 1454, 1484, 1493, 1676, 1732, 3006, 3006, 3036, 3172, 3192, 3730, 3764, 3836
Zero-point energy: 84.0 kcal/mol
Entropy at 298.15 K (vibrations below 60 cm^-1 counted as 60): 401.1 J/(mol K)
Rotational constants (GHz): 4.307, 0.796, 0.711